Isomers (calculated, gas phase, 298.15 K)

**C14H11NO3 (±0.012 eV)**

isomer: ΔH relative to the lowest isomer listed (eV)
O=[N+]([O-])c1ccc(/C=C/C=C/c2ccco2)cc1: 0.000
O=[N+]([O-])c1ccc(/C=C/C=C\c2ccco2)cc1: 0.064
O=[N+]([O-])c1ccc(/C=C\C=C\c2ccco2)cc1: 0.105
O=[N+]([O-])c1ccc(/C=C\C=C/c2ccco2)cc1: 0.195

**C17H15NO (±0.04 eV)**

c1ccc(COCc2ccc3ccccc3n2)cc1: 0.000
c1cncc(COCc2cccc3ccccc23)c1: 0.148

**C11H12O (±0.01 eV)**

C#CC/C=C\OCC(=C)CC#C: 0.000
C#CC/C=C/OCC(=C)CC#C: 0.001

**C12H13N5O2S (±0.013 eV)**

C(=N/c1cnccc1S[C@@H]1CCCCO1)/c1nnno1: 0.000
C(=N\c1cnccc1S[C@@H]1CCCCO1)/c1nnno1: 0.008

**C3HBrClNO (±0.014 eV)**

Clc1nc(Br)co1: 0.000
Clc1coc(Br)n1: 0.019
Clc1cc(Br)no1: 0.978
Clc1cc(Br)on1: 0.988

**C10H9Cl2NO (±0.03 eV)**

O=C1N[C@@H](c2ccc(Cl)cc2)[C@@H]1CCl: 0.000
O=C1N[C@@H](CCl)[C@H]1c1ccc(Cl)cc1: 0.008

**C7H12O (±0.008 eV)**

C=CC[C@@H]1C[C@H]1CO: 0.000
C=CC[C@@H]1C[C@@H]1CO: 0.001

**C12H16O (±0.02 eV)**

OCCc1ccc2c(c1)CCCC2: 0.000
Cc1ccc(CCO)c2c1CCC2: 0.010
CO[C@@H]1CCCCc2ccccc21: 0.510